**Conformers, calculated (isolated molecules, atoms numbered as in the SMILES, hydrogens last, ±0.1 kcal/mol)**

OC[C@H]1CC[C@@H]2CCSCC[C@H]21

| conformer | shape | relative energy (kcal/mol) |
| --- | --- | --- |
| 1 | H13-O1-C2-C3 -178°; O1-C2-C3-C4 172° | 0.00 |
| 2 | H13-O1-C2-C3 -63°; O1-C2-C3-C4 175° | 0.22 |
| 3 | H13-O1-C2-C3 -178°; O1-C2-C3-C4 63° | 0.49 |
| 4 | H13-O1-C2-C3 61°; O1-C2-C3-C4 60° | 0.63 |
| 5 | H13-O1-C2-C3 61°; O1-C2-C3-C4 59° | 0.96 |

OC[C@H]1CC[C@@H]2CCSCC[C@@H]21

| conformer | shape | relative energy (kcal/mol) |
| --- | --- | --- |
| 1 | H13-O1-C2-C3 -180°; O1-C2-C3-C4 178° | 0.00 |
| 2 | H13-O1-C2-C3 -62°; O1-C2-C3-C4 65° | 0.08 |
| 3 | H13-O1-C2-C3 178°; O1-C2-C3-C4 64° | 0.16 |
| 4 | H13-O1-C2-C3 70°; O1-C2-C3-C4 177° | 0.67 |
| 5 | H13-O1-C2-C3 178°; O1-C2-C3-C4 176° | 2.49 |

OC[C@H]1CC[C@H]2O[C@@H]12

| conformer | shape | relative energy (kcal/mol) |
| --- | --- | --- |
| 1 | H9-O1-C2-C3 -36°; O1-C2-C3-C4 -54°; hydrogen bond O1-H···O7 2.10 Å | 0.00 |
| 2 | H9-O1-C2-C3 173°; O1-C2-C3-C4 176° | 0.59 |
| 3 | H9-O1-C2-C3 77°; O1-C2-C3-C4 178° | 0.90 |
| 4 | H9-O1-C2-C3 66°; O1-C2-C3-C4 59° | 1.70 |

OC[C@H]1CC[C@@H]2O[C@H]12

| conformer | shape | relative energy (kcal/mol) |
| --- | --- | --- |
| 1 | H9-O1-C2-C3 -179°; O1-C2-C3-C4 -176° | 0.00 |
| 2 | H9-O1-C2-C3 179°; O1-C2-C3-C4 -56° | 0.01 |
| 3 | H9-O1-C2-C3 -66°; O1-C2-C3-C4 -175° | 0.01 |
| 4 | H9-O1-C2-C3 -66°; O1-C2-C3-C4 -52° | 0.30 |

OC[C@H]1CC[C@H]2OCCC[C@H]12

| conformer | shape | relative energy (kcal/mol) |
| --- | --- | --- |
| 1 | H12-O1-C2-C3 -177°; O1-C2-C3-C4 177°; C5 on C6 equatorial; C3 on C11 equatorial | 0.00 |
| 2 | H12-O1-C2-C3 -61°; O1-C2-C3-C4 65°; C5 on C6 equatorial; C3 on C11 equatorial | 0.03 |
| 3 | H12-O1-C2-C3 -179°; O1-C2-C3-C4 63°; C5 on C6 equatorial; C3 on C11 equatorial | 0.13 |
| 4 | H12-O1-C2-C3 -67°; O1-C2-C3-C4 -58°; C5 on C6 equatorial; C3 on C11 equatorial | 0.14 |
| 5 | H12-O1-C2-C3 63°; O1-C2-C3-C4 60°; C5 on C6 equatorial; C3 on C11 equatorial | 0.32 |

OC[C@H]1CC[C@H]2OCCC[C@@H]12

| conformer | shape | relative energy (kcal/mol) |
| --- | --- | --- |
| 1 | H12-O1-C2-C3 -47°; O1-C2-C3-C4 -54°; hydrogen bond O1-H···O7 1.92 Å | 0.00 |
| 2 | H12-O1-C2-C3 -179°; O1-C2-C3-C4 176° | 1.43 |
| 3 | H12-O1-C2-C3 -14°; O1-C2-C3-C4 -57°; hydrogen bond O1-H···O7 1.92 Å | 1.63 |
| 4 | H12-O1-C2-C3 63°; O1-C2-C3-C4 173° | 1.95 |
| 5 | H12-O1-C2-C3 -62°; O1-C2-C3-C4 66° | 2.00 |